**Computed geometry (isolated molecules, Å, at the energy minimum)**

18
C7H9NO
H -1.55 -1.08 -1.86
C 0.11 -1.14 0.93
H -0.13 -0.13 -1.41
H -2.93 0.20 -0.16
N 1.78 2.21 0.90
H 3.37 -0.39 -0.11
H -0.61 2.13 -0.72
C -1.59 1.80 -0.41
H -0.10 -0.12 1.26
C 2.04 1.11 0.64
C -1.95 0.52 -0.50
C 2.38 -0.23 0.28
C 1.51 -1.25 0.41
H 1.83 -2.24 0.10
H -2.26 2.55 -0.01
O -0.81 -1.56 -0.06
C -1.07 -0.56 -1.04
H -0.02 -1.81 1.77
SMILES: C=CCOC/C=C\C#N

24
C8H13ClOS
H 1.67 0.97 1.48
C 0.17 -2.97 -2.60
H 0.28 4.29 0.74
H 1.56 -0.51 2.43
H 0.42 -3.63 -3.42
C -0.72 0.95 0.63
H -0.25 -2.05 -2.99
H -0.82 2.58 2.11
C 1.06 -1.66 -0.40
O -0.16 0.00 1.53
S 1.70 -2.65 -1.69
C 1.26 -0.04 1.49
H -2.70 1.46 -0.00
H 0.01 -1.79 -0.18
C -2.21 0.69 0.57
H -0.55 -3.47 -1.95
H -2.61 0.65 1.58
H 2.85 -0.68 0.10
C 1.80 -0.82 0.32
C -0.47 2.35 1.10
Cl -2.59 -0.87 -0.20
H 0.49 3.06 -0.63
C 0.13 3.28 0.37
H -0.29 0.82 -0.37
SMILES: C=C[C@H](CCl)OC/C=C/SC

24
C8H13ClOS
H 3.40 -1.05 0.57
O -0.30 0.73 1.88
H -2.64 -0.53 -1.58
C 1.96 0.35 1.21
H 1.11 2.82 2.19
H 0.36 0.93 -0.07
H 2.41 0.49 2.19
H 1.78 2.92 0.54
C -1.93 -0.19 0.37
S -0.82 -2.10 -1.26
C -0.91 -1.95 -3.05
C 2.50 -0.50 0.34
C 0.70 1.11 0.95
C -1.91 -0.80 -0.82
C 0.94 2.60 1.14
H 2.04 -0.67 -0.63
H -0.54 -0.98 -3.38
H -0.29 -2.74 -3.46
H -0.26 -1.24 1.23
H -1.52 -0.78 2.38
H -2.67 0.59 0.54
Cl -0.48 3.55 0.62
C -0.98 -0.46 1.50
H -1.94 -2.10 -3.40
SMILES: C=C[C@H](CCl)OC/C=C\SC

24
C9H8N4O2S
S -0.26 -1.65 -1.27
C 1.96 -0.23 -0.64
C -2.01 0.21 1.82
O 0.14 -2.74 -0.44
C 3.38 1.39 -0.04
C -2.04 0.38 -0.96
H 1.80 -1.79 0.87
H -3.37 1.87 1.77
C -1.25 -0.67 1.08
H -3.41 2.01 -0.70
H -0.66 -1.44 1.55
N 1.10 -0.76 -1.59
H -2.01 0.15 2.90
C -2.80 1.26 -0.20
H -2.06 0.42 -2.04
C -2.78 1.18 1.19
C 2.24 -0.84 0.59
H 3.89 2.32 -0.27
N 3.65 0.88 1.15
C -1.27 -0.57 -0.31
N 2.55 0.91 -0.97
O -0.86 -1.83 -2.55
H 1.00 -0.17 -2.41
N 3.06 -0.28 1.46
SMILES: O=S(=O)(Nc1cnncn1)c1ccccc1